## Conformers of CN(C)[C@@H]1O[C@@H]1CCl, calculated (isolated molecules, atoms numbered as in the SMILES, hydrogens last, from a machine-learned potential, ±0.4 kJ/mol)

conformer,shape,relative energy (kJ/mol)
1,C1-N2-C4-O5 -73°; O5-C6-C7-Cl8 -167°,0.0
2,C1-N2-C4-O5 -74°; O5-C6-C7-Cl8 81°,6.3
3,C1-N2-C4-O5 56°; O5-C6-C7-Cl8 -159°,16.0
4,C1-N2-C4-O5 173°; O5-C6-C7-Cl8 -147°,19.8

18
CN(C)[C@@H]1O[C@@H]1CCl conformer 1, 0.0 kJ/mol
C -0.8866 -1.0500 1.6211
N -0.0098 -0.4537 0.6238
C 1.2688 -0.0666 1.2032
C -0.6330 0.6808 0.0360
O -1.6999 0.4049 -0.8582
C -0.4846 0.9464 -1.3945
C 0.2746 0.0054 -2.2743
Cl 1.9177 0.6549 -2.5513
H -0.4164 -1.9474 2.0180
H -1.0917 -0.3658 2.4576
H -1.8282 -1.3249 1.1520
H 1.9069 0.3571 0.4301
H 1.1557 0.6696 2.0124
H 1.7550 -0.9501 1.6116
H -0.8371 1.5218 0.7040
H -0.5627 1.9683 -1.7475
H 0.3705 -0.9627 -1.7973
H -0.1991 -0.0881 -3.2468

18
CN(C)[C@@H]1O[C@@H]1CCl conformer 2, 6.3 kJ/mol
C 1.6437 0.7024 -1.1571
N 0.4902 0.5570 -0.2802
C 0.5617 1.4852 0.8371
C 0.4180 -0.7784 0.2098
O -0.0083 -1.7554 -0.7186
C -0.8797 -1.4394 0.3734
C -2.1437 -0.7295 0.0199
Cl -3.3659 -1.8933 -0.5659
H 1.6588 1.7116 -1.5636
H 2.5914 0.5260 -0.6275
H 1.5618 -0.0058 -1.9776
H -0.3162 1.3680 1.4709
H 1.4593 1.3334 1.4543
H 0.5788 2.5034 0.4548
H 1.2541 -1.1049 0.8350
H -0.9706 -2.2316 1.1080
H -2.5697 -0.2420 0.8935
H -1.9638 -0.0066 -0.7663

18
CN(C)[C@@H]1O[C@@H]1CCl conformer 3, 16.0 kJ/mol
C 0.1899 1.4805 0.1838
N 0.6647 0.2568 0.7999
C 2.1176 0.2315 0.8994
C 0.1743 -0.9752 0.3457
O 0.2718 -1.3771 -1.0611
C -1.0175 -1.2855 -0.4417
C -1.9660 -0.3281 -1.0966
Cl -3.2423 0.1650 0.0514
H -0.8843 1.5755 0.3148
H 0.6599 2.3165 0.6979
H 0.4460 1.5513 -0.8803
H 2.6025 0.2504 -0.0838
H 2.4315 -0.6709 1.4210
H 2.4520 1.0946 1.4714
H 0.5130 -1.7797 0.9891
H -1.4784 -2.2468 -0.2287
H -1.4693 0.5623 -1.4569
H -2.4654 -0.8212 -1.9254

18
CN(C)[C@@H]1O[C@@H]1CCl conformer 4, 19.8 kJ/mol
C -1.5320 1.2752 -0.5098
N -0.5638 0.9137 0.5097
C 0.7536 1.4511 0.2355
C -0.6795 -0.4473 0.8863
O 0.2949 -0.9907 1.7523
C 0.1083 -1.6231 0.4653
C 1.2850 -1.5859 -0.4583
Cl 0.7297 -1.4692 -2.1559
H -1.5841 2.3604 -0.5792
H -1.2735 0.8729 -1.4974
H -2.5171 0.9034 -0.2310
H 0.6979 2.5365 0.3006
H 1.4529 1.0991 0.9888
H 1.1251 1.1943 -0.7647
H -1.7027 -0.6643 1.1819
H -0.3840 -2.5887 0.5259
H 1.9242 -0.7362 -0.2610
H 1.8652 -2.5010 -0.3889